## Deprotonation enthalpies, computed (gas phase, 298.15 K, ±2 kJ/mol)

### CC(=O)OC1CCCC(C#N)N1

| ion formed | atom | deprotonation enthalpy (kJ/mol) |
| --- | --- | --- |
| [CH2-]C(=O)OC1CCCC(C#N)N1 | C | 1519 |
| CC(=O)OC1CCC[C-](C#N)N1 | C | 1552 |

### CC(=O)OC1CCCC(C(C)(C)C)N1

| ion formed | atom | deprotonation enthalpy (kJ/mol) |
| --- | --- | --- |
| [CH2-]C(=O)OC1CCCC(C(C)(C)C)N1 | C | 1535 |

### CC(=O)OC1CCCC(C(C)=O)N1

| ion formed | atom | deprotonation enthalpy (kJ/mol) |
| --- | --- | --- |
| [CH2-]C(=O)OC1CCCC(C(C)=O)N1 | C | 1514 |
| CC(=O)OC1CCC[C-](C(C)=O)N1 | C | 1516 |
| [CH2-]C(=O)C1CCCC(OC(C)=O)N1 | C | 1516 |

### CC(=O)OC1CCCC(C(C)C)N1

| ion formed | atom | deprotonation enthalpy (kJ/mol) |
| --- | --- | --- |
| [CH2-]C(=O)OC1CCCC(C(C)C)N1 | C | 1537 |

### CC(=O)OC1CCCC(C)N1

| ion formed | atom | deprotonation enthalpy (kJ/mol) |
| --- | --- | --- |
| [CH2-]C(=O)OC1CCCC(C)N1 | C | 1550 |

### CC(=O)OC1CCCC(CN)N1

| ion formed | atom | deprotonation enthalpy (kJ/mol) |
| --- | --- | --- |
| [CH2-]C(=O)OC1CCCC(CN)N1 | C | 1532 |
| CC(=O)OC1CCCC(C[NH-])N1 | N | 1614 |

### CC(=O)OC1CCCC(Cc2ccccc2)N1

| ion formed | atom | deprotonation enthalpy (kJ/mol) |
| --- | --- | --- |
| [CH2-]C(=O)OC1CCCC(Cc2ccccc2)N1 | C | 1539 |

### CC(=O)OC1CCCC(N(C)C)N1

| ion formed | atom | deprotonation enthalpy (kJ/mol) |
| --- | --- | --- |
| [CH2-]C(=O)OC1CCCC(N(C)C)N1 | C | 1533 |

### CC(=O)OC1CCCC(N)N1

| ion formed | atom | deprotonation enthalpy (kJ/mol) |
| --- | --- | --- |
| [CH2-]C(=O)OC1CCCC(N)N1 | C | 1543 |
| CC(=O)OC1CCCC([NH-])N1 | N | 1627 |

### CC(=O)OC1CCCC([N+](=O)[O-])N1

| ion formed | atom | deprotonation enthalpy (kJ/mol) |
| --- | --- | --- |
| CC(=O)OC1CCC[C-]([N+](=O)[O-])N1 | C | 1454 |
| [CH2-]C(=O)OC1CCCC([N+](=O)[O-])N1 | C | 1517 |